Conformers, calculated (gas phase, atoms numbered as in the SMILES, hydrogens last, machine-learned potential, ±0.004 eV):

CS(=O)(=O)c1ccc(S)o1

{"conformer": "1", "shape": "C1-S2-C5-C6 -115°; C7-C8-S9-H16 -121°", "relative_energy_ev": 0.000}
{"conformer": "2", "shape": "C1-S2-C5-C6 112°; C7-C8-S9-H16 -7°", "relative_energy_ev": 0.062}
{"conformer": "3", "shape": "C1-S2-C5-C6 -179°; C7-C8-S9-H16 179°", "relative_energy_ev": 0.231}

O=C(O)[C@@H]1C=CCC[C@H]1F

{"conformer": "1", "shape": "O1-C2-O3-H11 -1°; O1-C2-C4-C5 116°", "relative_energy_ev": 0.000}
{"conformer": "2", "shape": "O1-C2-O3-H11 0°; O1-C2-C4-C5 99°", "relative_energy_ev": 0.016}
{"conformer": "3", "shape": "O1-C2-O3-H11 -1°; O1-C2-C4-C5 -89°", "relative_energy_ev": 0.051}
{"conformer": "4", "shape": "O1-C2-O3-H11 1°; O1-C2-C4-C5 22°", "relative_energy_ev": 0.066}
{"conformer": "5", "shape": "O1-C2-O3-H11 178°; O1-C2-C4-C5 -11°", "relative_energy_ev": 0.107}

CP(C)[C@@H]1CCC[C@@](C=O)(C(F)F)C1

{"conformer": "1", "shape": "C1-P2-C4-C5 -179°; C7-C8-C9-O10 -99°; C7-C8-C11-F12 -173°; P2 on C4 equatorial; C9 on C8 equatorial; C11 on C8 axial", "relative_energy_ev": 0.000}
{"conformer": "2", "shape": "C1-P2-C4-C5 -71°; C7-C8-C9-O10 -147°; C7-C8-C11-F12 -58°; P2 on C4 equatorial; C9 on C8 equatorial; C11 on C8 axial", "relative_energy_ev": 0.019}
{"conformer": "3", "shape": "C1-P2-C4-C5 -179°; C7-C8-C9-O10 104°; C7-C8-C11-F12 174°; P2 on C4 equatorial; C9 on C8 equatorial; C11 on C8 axial", "relative_energy_ev": 0.020}
{"conformer": "4", "shape": "C1-P2-C4-C5 44°; C7-C8-C9-O10 -133°; C7-C8-C11-F12 -59°; P2 on C4 equatorial; C9 on C8 equatorial; C11 on C8 axial", "relative_energy_ev": 0.061}
{"conformer": "5", "shape": "C1-P2-C4-C5 -64°; C7-C8-C9-O10 14°; C7-C8-C11-F12 -173°", "relative_energy_ev": 0.107}

CP(C)[C@@H]1CCC[C@](C=O)(C(F)F)C1

{"conformer": "1", "shape": "C1-P2-C4-C5 -69°; C7-C8-C9-O10 145°; C7-C8-C11-F12 -57°; P2 on C4 equatorial; C9 on C8 axial; C11 on C8 equatorial", "relative_energy_ev": 0.000}
{"conformer": "2", "shape": "C1-P2-C4-C5 81°; C7-C8-C9-O10 146°; C7-C8-C11-F12 -58°; P2 on C4 equatorial; C9 on C8 axial; C11 on C8 equatorial", "relative_energy_ev": 0.040}
{"conformer": "3", "shape": "C1-P2-C4-C5 47°; C7-C8-C9-O10 -20°; C7-C8-C11-F12 177°; P2 on C4 equatorial; C9 on C8 axial; C11 on C8 equatorial", "relative_energy_ev": 0.051}
{"conformer": "4", "shape": "C1-P2-C4-C5 -177°; C7-C8-C9-O10 -2°; C7-C8-C11-F12 62°; P2 on C4 equatorial; C9 on C8 axial; C11 on C8 equatorial", "relative_energy_ev": 0.065}
{"conformer": "5", "shape": "C1-P2-C4-C5 -164°; C7-C8-C9-O10 134°; C7-C8-C11-F12 64°", "relative_energy_ev": 0.193}

CS(=O)(=O)OC(=O)CC(=O)O

{"conformer": "1", "shape": "C1-S2-O5-C6 62°; S2-O5-C6-O7 -3°; O5-C6-C8-C9 76°; C6-C8-C9-O10 7°; C8-C9-O11-H17 -179°", "relative_energy_ev": 0.000}
{"conformer": "2", "shape": "C1-S2-O5-C6 67°; S2-O5-C6-O7 -19°; O5-C6-C8-C9 165°; C6-C8-C9-O10 108°; C8-C9-O11-H17 178°", "relative_energy_ev": 0.051}
{"conformer": "3", "shape": "C1-S2-O5-C6 68°; S2-O5-C6-O7 -18°; O5-C6-C8-C9 -72°; C6-C8-C9-O10 -12°; C8-C9-O11-H17 178°", "relative_energy_ev": 0.072}
{"conformer": "4", "shape": "C1-S2-O5-C6 -70°; S2-O5-C6-O7 18°; O5-C6-C8-C9 -168°; C6-C8-C9-O10 168°; C8-C9-O11-H17 5°; hydrogen bond O11-H···O7 1.80 Å", "relative_energy_ev": 0.095}
{"conformer": "5", "shape": "C1-S2-O5-C6 179°; S2-O5-C6-O7 -163°; O5-C6-C8-C9 76°; C6-C8-C9-O10 12°; C8-C9-O11-H17 -180°", "relative_energy_ev": 0.135}

C=Cc1ccc2ccc(NC(=O)c3ccccn3)cc2c1

{"conformer": "1", "shape": "C1-C2-C3-C4 0°; C8-C9-N10-C11 0°; C9-N10-C11-O12 0°; N10-C11-C13-C14 -180°; hydrogen bond N10-H···N18 2.10 Å", "relative_energy_ev": 0.000}
{"conformer": "2", "shape": "C1-C2-C3-C4 164°; C8-C9-N10-C11 177°; C9-N10-C11-O12 1°; N10-C11-C13-C14 179°; hydrogen bond N10-H···N18 2.11 Å", "relative_energy_ev": 0.008}
{"conformer": "3", "shape": "C1-C2-C3-C4 159°; C8-C9-N10-C11 -1°; C9-N10-C11-O12 -1°; N10-C11-C13-C14 -180°; hydrogen bond N10-H···N18 2.10 Å", "relative_energy_ev": 0.037}